**Reaction enthalpies from bond strengths, calculated (gas phase, 298.15 K, bond dissociation enthalpies in kJ/mol, ±2 kJ/mol)**

O=CCCCCCF + ClCl (chlorine) → FCCl + O=CCCCCCl
Broken: C-C in O=CCCCCCF 385.4, Cl-Cl in ClCl (chlorine) 242.0
Formed: C-Cl in FCCl 355.1, C-Cl in O=CCCCCCl 357.8
ΔH = 627.4 - 712.9 = -85.5 kJ/mol